# Calculated conformers (isolated molecules, atoms numbered as in the SMILES, hydrogens last, ±0.4 kJ/mol)

## C#CCC(=O)CC(=O)S(C)(=O)=O

| conformer | shape | relative energy (kJ/mol) |
| --- | --- | --- |
| 1 | C2-C3-C4-O5 159°; C3-C4-C6-C7 -55°; C4-C6-C7-O8 -20°; C6-C7-S9-C10 180° | 0.0 |
| 2 | C2-C3-C4-O5 140°; C3-C4-C6-C7 -146°; C4-C6-C7-O8 -108°; C6-C7-S9-C10 -134° | 0.2 |
| 3 | C2-C3-C4-O5 156°; C3-C4-C6-C7 177°; C4-C6-C7-O8 99°; C6-C7-S9-C10 132° | 5.6 |

## C#CCC(=O)CC(=O)[N+](=O)[O-]

| conformer | shape | relative energy (kJ/mol) |
| --- | --- | --- |
| 1 | C2-C3-C4-O5 -140°; C3-C4-C6-C7 148°; C4-C6-C7-O8 120°; C6-C7-N9-O10 -6° | 0.0 |
| 2 | C2-C3-C4-O5 -157°; C3-C4-C6-C7 49°; C4-C6-C7-O8 34°; C6-C7-N9-O10 170° | 3.9 |
| 3 | C2-C3-C4-O5 156°; C3-C4-C6-C7 179°; C4-C6-C7-O8 113°; C6-C7-N9-O10 -14° | 3.9 |
| 4 | C2-C3-C4-O5 -10°; C3-C4-C6-C7 148°; C4-C6-C7-O8 119°; C6-C7-N9-O10 174° | 7.6 |

## C#CCC(=O)CC(=O)c1ccc(Cl)cc1

| conformer | shape | relative energy (kJ/mol) |
| --- | --- | --- |
| 1 | C2-C3-C4-O5 -155°; C3-C4-C6-C7 60°; C4-C6-C7-O8 9°; C6-C7-C9-C10 177° | 0.0 |
| 2 | C2-C3-C4-O5 152°; C3-C4-C6-C7 -59°; C4-C6-C7-O8 -9°; C6-C7-C9-C10 3° | 0.0 |
| 3 | C2-C3-C4-O5 116°; C3-C4-C6-C7 -81°; C4-C6-C7-O8 89°; C6-C7-C9-C10 -169° | 1.6 |
| 4 | C2-C3-C4-O5 9°; C3-C4-C6-C7 78°; C4-C6-C7-O8 -92°; C6-C7-C9-C10 -12° | 4.1 |

## C#CCC(=O)CC(=O)c1ccc(N)cc1

| conformer | shape | relative energy (kJ/mol) |
| --- | --- | --- |
| 1 | C2-C3-C4-O5 -152°; C3-C4-C6-C7 59°; C4-C6-C7-O8 11°; C6-C7-C9-C10 -1°; C11-C12-N13-H23 -24° | 0.0 |
| 2 | C2-C3-C4-O5 -152°; C3-C4-C6-C7 58°; C4-C6-C7-O8 12°; C6-C7-C9-C10 177°; C11-C12-N13-H23 24° | 0.0 |
| 3 | C2-C3-C4-O5 -150°; C3-C4-C6-C7 61°; C4-C6-C7-O8 6°; C6-C7-C9-C10 180°; C11-C12-N13-H23 159° | 0.0 |
| 4 | C2-C3-C4-O5 138°; C3-C4-C6-C7 -68°; C4-C6-C7-O8 1°; C6-C7-C9-C10 -3°; C11-C12-N13-H23 24° | 0.6 |
| 5 | C2-C3-C4-O5 113°; C3-C4-C6-C7 -78°; C4-C6-C7-O8 89°; C6-C7-C9-C10 -172°; C11-C12-N13-H23 159° | 1.6 |

## C=C(C)C(=O)CC(=O)C(=O)O

| conformer | shape | relative energy (kJ/mol) |
| --- | --- | --- |
| 1 | C1-C2-C4-O5 177°; C2-C4-C6-C7 -170°; C4-C6-C7-O8 -110°; C6-C7-C9-O10 8°; C7-C9-O11-H19 0°; hydrogen bond O11-H···O8 2.06 Å | 0.0 |
| 2 | C1-C2-C4-O5 157°; C2-C4-C6-C7 -45°; C4-C6-C7-O8 138°; C6-C7-C9-O10 2°; C7-C9-O11-H19 0°; hydrogen bond O11-H···O8 2.03 Å | 6.5 |
| 3 | C1-C2-C4-O5 175°; C2-C4-C6-C7 -77°; C4-C6-C7-O8 -9°; C6-C7-C9-O10 -4°; C7-C9-O11-H19 0°; hydrogen bond O11-H···O8 2.03 Å | 6.8 |
| 4 | C1-C2-C4-O5 -8°; C2-C4-C6-C7 169°; C4-C6-C7-O8 109°; C6-C7-C9-O10 -6°; C7-C9-O11-H19 0°; hydrogen bond O11-H···O8 2.05 Å | 8.6 |
| 5 | C1-C2-C4-O5 -178°; C2-C4-C6-C7 176°; C4-C6-C7-O8 117°; C6-C7-C9-O10 -21°; C7-C9-O11-H19 179° | 9.3 |

## C=C(C)C(=O)CC(=O)C(C)(C)C

| conformer | shape | relative energy (kJ/mol) |
| --- | --- | --- |
| 1 | C1-C2-C4-O5 -179°; C2-C4-C6-C7 -76°; C4-C6-C7-O8 88°; C6-C7-C9-C10 52° | 0.0 |
| 2 | C1-C2-C4-O5 180°; C2-C4-C6-C7 -178°; C4-C6-C7-O8 89°; C6-C7-C9-C10 -76° | 3.0 |
| 3 | C1-C2-C4-O5 12°; C2-C4-C6-C7 83°; C4-C6-C7-O8 -70°; C6-C7-C9-C10 62° | 8.2 |